# Isomers of C2H3N5O3S (calculated, isolated molecules, 298.15 K, ±0.5 kcal/mol)

isomer,enthalpy above the lowest of these (kcal/mol)
NS(=O)(=O)C(=O)c1nnn[nH]1,0.8
O=CNS(=O)(=O)c1nnn[nH]1,0.0